**Calculated geometry and vibrations of Cl[C@@]1(OCc2nccs2)CCO[C@H](/N=C/c2ccccc2)S1, C15H15ClN2O2S2 (gas phase, Å, at the energy minimum)**

37
C15H15ClN2O2S2
C 1.4313 2.1467 2.3001
C -4.2999 0.3130 -1.5155
H -5.5312 -1.5877 -4.0319
N -0.7273 0.8584 -1.1577
C -5.2352 -0.3243 -2.3242
H -3.1160 -1.8076 -4.5146
H -6.2903 -0.2256 -2.1129
O -0.4835 2.1813 0.7878
S 1.3100 0.2334 0.3084
C 2.3909 -3.8164 2.1624
H -2.3878 1.4208 -0.0596
H 0.8977 3.7102 0.9113
C 0.1581 1.5406 -0.2717
C 3.1015 -3.8219 1.0007
C -2.5126 -0.5745 -2.8724
C -1.9780 0.8842 -0.9144
H -1.4532 -0.6588 -3.0674
C 3.4546 -1.7339 1.5748
Cl 3.2981 2.4651 0.3454
C -3.4454 -1.2122 -3.6749
H 1.8242 -4.6178 2.6031
O 3.1614 0.5874 2.1819
S 2.4699 -2.2685 2.8876
H 3.2048 -4.6674 0.3402
C 4.0189 -0.3472 1.5264
H 2.0801 2.8006 2.8835
H -0.2219 3.5135 2.2696
H 4.9633 -0.3048 2.0660
C -4.8078 -1.0877 -3.4034
N 3.7048 -2.6338 0.6702
H -4.6253 0.9078 -0.6715
C -2.9371 0.1940 -1.7846
C 0.4030 2.9808 1.5579
C 2.3042 1.3121 1.3849
H 4.1934 -0.0692 0.4878
H 0.7520 2.2583 -0.8464
H 0.9301 1.4511 2.9731

Frequencies (harmonic, cm-1): 17, 24, 29, 40, 46, 60, 90, 115, 138, 147, 168, 196, 235, 261, 269, 295, 302, 313, 350, 381, 403, 411, 461, 469, 495, 498, 506, 548, 554, 594, 603, 626, 651, 662, 686, 704, 719, 735, 757, 786, 792, 864, 874, 891, 899, 904, 932, 940, 995, 996, 1006, 1014, 1017, 1025, 1034, 1046, 1078, 1085, 1102, 1107, 1121, 1143, 1174, 1179, 1189, 1191, 1233, 1244, 1250, 1256, 1294, 1302, 1330, 1351, 1352, 1373, 1381, 1387, 1401, 1418, 1466, 1477, 1486, 1495, 1510, 1532, 1548, 1629, 1652, 1695, 3028, 3039, 3060, 3070, 3102, 3118, 3127, 3128, 3174, 3185, 3196, 3206, 3211, 3233, 3265
Zero-point energy: 176.0 kcal/mol
Entropy at 298.15 K (vibrations below 60 cm^-1 counted as 60): 616.9 J/(mol K)
Rotational constants (GHz): 0.315, 0.124, 0.100